**Computed reaction enthalpies from bond strengths (gas phase, 298.15 K, bond dissociation enthalpies in kJ/mol, ±2 kJ/mol)**

NN1CCC(O)CC1 + Br (hydrogen bromide) -> NBr + OC1CCNCC1
Broken: N-N in NN1CCC(O)CC1 268.4, Br-H in Br (hydrogen bromide) 364.7
Formed: N-Br in NBr 217.8, N-H in OC1CCNCC1 399.0
ΔH = 633.1 - 616.8 = 16.3 kJ/mol

NN1CCC(S)CC1 + N (ammonia) -> NN (hydrazine) + SC1CCNCC1
Broken: N-N in NN1CCC(S)CC1 264.6, N-H in N (ammonia) 448.6
Formed: N-N in NN (hydrazine) 273.5, N-H in SC1CCNCC1 400.3
ΔH = 713.2 - 673.8 = 39.4 kJ/mol